Distorted molecules, calculated positions (Å) and forces (meV/Å, ±9). Atoms in the order of the SMILES, hydrogens last

**C=CC/C=C\C=[N+]=[N-]**

Energy above the relaxed shape: 630 meV

atom  x (Å)   y (Å)   z (Å)   Fx (meV/Å)  Fy (meV/Å)  Fz (meV/Å)
C1    -1.965  0.735   -0.547  215         395         -1583
C2    -1.161  0.196   -1.497  -1139       -187        -370
C3    -0.091  -0.864  -1.226  1198        1784        -1536
C4    0.100   -1.318  0.180   -1015       94          -975
C5    0.689   -0.577  1.122   620         -1895       3364
C6    1.362   0.668   0.969   161         -58         278
N7    2.093   1.229   1.878   1269        601         3618
N8    2.660   1.656   2.813   -1360       -1004       -2719
H9    -2.743  1.480   -0.811  635         -676        236
H10   -1.822  0.479   0.485   -7          -5          281
H11   -1.331  0.376   -2.618  253         35          1875
H12   -0.328  -1.677  -1.940  484         160         542
H13   0.872   -0.327  -1.597  -1199       -1193       387
H14   -0.437  -2.236  0.385   335         28          587
H15   0.775   -1.046  2.196   -278        1013        -2123
H16   1.382   1.205   0.090   -172        908         -1865

**COC(=O)CC(=O)N(C)CN**

Energy above the relaxed shape: 1134 meV

atom  x (Å)   y (Å)   z (Å)   Fx (meV/Å)  Fy (meV/Å)  Fz (meV/Å)
C1    -1.214  3.674   -0.201  -37         -1990       2957
O2    -1.728  2.298   -0.385  1016        1161        315
C3    -0.723  1.392   -0.320  -6791       -2459       -1586
O4    0.388   1.624   -0.200  5613        1178        854
C5    -1.407  -0.007  -0.548  -811        1001        -1234
C6    -0.440  -1.073  -1.064  1082        569         4639
O7    -0.368  -1.319  -2.213  134         -980        -3161
N8    0.412   -1.662  -0.094  -3192       1519        468
C9    1.297   -2.692  -0.504  -793        649         -2184
C10   0.462   -1.202  1.322   1614        518         -1969
N11   1.742   -0.523  1.570   -4201       2409        1064
H12   -0.690  3.711   0.807   -807        21          -1050
H13   -2.095  4.269   -0.168  -272        661         -438
H14   -0.448  3.861   -0.887  587         612         -1454
H15   -1.915  -0.264  0.386   -41         -54         -306
H16   -2.208  0.154   -1.383  1482        -355        1628
H17   0.744   -3.223  -1.325  1083        199         654
H18   1.514   -3.322  0.308   377         -888        925
H19   2.171   -2.165  -0.876  583         -737        -326
H20   0.386   -2.041  1.964   -51         -891        601
H21   -0.393  -0.557  1.492   385         154         196
H22   2.504   -1.060  1.453   2914        -2449       -509
H23   1.789   0.280   0.965   126         152         -81

**N#CC/C=C\C(=O)CS**

Energy above the relaxed shape: 1851 meV

atom  x (Å)   y (Å)   z (Å)   Fx (meV/Å)  Fy (meV/Å)  Fz (meV/Å)
N1    2.296   0.969   -3.787  1609        1321        -3485
C2    1.851   0.591   -2.827  -1603       -915        3213
C3    1.271   0.115   -1.574  5239        -2684       297
C4    0.010   0.667   -1.289  -3629       -1285       5034
C5    -0.796  0.464   -0.167  10823       -4724       -594
C6    -0.135  -0.247  1.100   -1175       -291        -2842
O7    0.864   -0.935  0.950   -545        619         746
C8    -0.947  -0.170  2.380   -1204       -184        -3475
S9    -2.506  -1.124  2.176   110         1009        258
H10   2.129   0.250   -0.765  -1981       56          -1258
H11   1.355   -1.025  -1.686  -758        1377        394
H12   -0.505  1.193   -1.968  -1168       2029        -2876
H13   -1.562  0.943   0.033   -7422       4342        1123
H14   -1.211  0.837   2.513   -579        1282        497
H15   -0.361  -0.523  3.107   1888        -1324       3118
H16   -1.939  -2.272  1.897   395         -628        -150